Conformers (calculated, gas phase, atoms numbered as in the SMILES, hydrogens last, ±0.1 kcal/mol)

**NCc1c(S)ccc(Cl)c1Cl**

conformer: shape, ΔE (kcal/mol)
- 1: H12-N1-C2-C3 -62°; N1-C2-C3-C4 -73°; C3-C4-S5-H16 36°, 0.00
- 2: H12-N1-C2-C3 -60°; N1-C2-C3-C4 -90°; C3-C4-S5-H16 175°, 1.25
- 3: H12-N1-C2-C3 69°; N1-C2-C3-C4 69°; C3-C4-S5-H16 151°, 2.13

**COC[Si](C)(C)[C@H]1NCC[C@H]2CC[C@H](C(C)=O)C[C@H]21**

- 1: C1-O2-C3-Si4 -180°; O2-C3-Si4-C5 -83°; C3-Si4-C7-N8 -60°; C13-C14-C15-C16 46°; Si4 on C7 equatorial; C12 on C11 equatorial; C18 on C19 axial; C10 on C11 axial; C15 on C14 axial; C7 on C19 equatorial; hydrogen bond N8-H···O2 2.23 Å, 0.00
- 2: C1-O2-C3-Si4 -177°; O2-C3-Si4-C5 -56°; C3-Si4-C7-N8 70°; C13-C14-C15-C16 46°; Si4 on C7 equatorial; C12 on C11 equatorial; C18 on C19 axial; C10 on C11 axial; C15 on C14 axial; C7 on C19 equatorial, 0.57
- 3: C1-O2-C3-Si4 177°; O2-C3-Si4-C5 153°; C3-Si4-C7-N8 -60°; C13-C14-C15-C16 176°; Si4 on C7 equatorial; C12 on C11 equatorial; C18 on C19 axial; C10 on C11 axial; C15 on C14 axial; C7 on C19 equatorial, 1.23
- 4: C1-O2-C3-Si4 176°; O2-C3-Si4-C5 137°; C3-Si4-C7-N8 66°; C13-C14-C15-C16 47°; Si4 on C7 equatorial; C12 on C11 equatorial; C18 on C19 axial; C10 on C11 axial; C15 on C14 axial; C7 on C19 equatorial, 2.84
- 5: C1-O2-C3-Si4 -177°; O2-C3-Si4-C5 -176°; C3-Si4-C7-N8 -176°; C13-C14-C15-C16 176°, 3.75

**COC[Si](C)(C)[C@H]1NCC[C@H]2CC[C@H](C(C)=O)C[C@@H]21**

- 1: C1-O2-C3-Si4 -178°; O2-C3-Si4-C5 -178°; C3-Si4-C7-N8 53°; C13-C14-C15-C16 58°; Si4 on C7 equatorial; C12 on C11 equatorial; C18 on C19 equatorial; C10 on C11 equatorial; C15 on C14 equatorial; C7 on C19 equatorial; hydrogen bond N8-H···O2 2.09 Å, 0.00
- 2: C1-O2-C3-Si4 -179°; O2-C3-Si4-C5 79°; C3-Si4-C7-N8 159°; C13-C14-C15-C16 179°; Si4 on C7 equatorial; C12 on C11 equatorial; C18 on C19 equatorial; C10 on C11 equatorial; C15 on C14 equatorial; C7 on C19 equatorial, 0.10
- 3: C1-O2-C3-Si4 180°; O2-C3-Si4-C5 -53°; C3-Si4-C7-N8 154°; C13-C14-C15-C16 167°; Si4 on C7 equatorial; C12 on C11 equatorial; C18 on C19 equatorial; C10 on C11 equatorial; C15 on C14 equatorial; C7 on C19 equatorial, 0.45
- 4: C1-O2-C3-Si4 178°; O2-C3-Si4-C5 53°; C3-Si4-C7-N8 35°; C13-C14-C15-C16 154°; Si4 on C7 equatorial; C12 on C11 equatorial; C18 on C19 equatorial; C10 on C11 equatorial; C15 on C14 equatorial; C7 on C19 equatorial, 0.62
- 5: C1-O2-C3-Si4 -178°; O2-C3-Si4-C5 62°; C3-Si4-C7-N8 55°; C13-C14-C15-C16 -81°; Si4 on C7 equatorial; C12 on C11 equatorial; C18 on C19 equatorial; C10 on C11 equatorial; C15 on C14 equatorial; C7 on C19 equatorial; hydrogen bond N8-H···O2 2.09 Å, 0.80

**COC[Si](C)(C)[C@H]1NCC[C@H]2CC[C@@H](C(C)=O)C[C@H]21**

- 1: C1-O2-C3-Si4 -170°; O2-C3-Si4-C5 -85°; C3-Si4-C7-N8 -61°; C13-C14-C15-C16 -69°; Si4 on C7 equatorial; C12 on C11 equatorial; C18 on C19 axial; C10 on C11 axial; C15 on C14 equatorial; C7 on C19 equatorial; hydrogen bond N8-H···O2 2.18 Å, 0.00
- 2: C1-O2-C3-Si4 171°; O2-C3-Si4-C5 148°; C3-Si4-C7-N8 -54°; C13-C14-C15-C16 -87°; Si4 on C7 equatorial; C12 on C11 equatorial; C18 on C19 axial; C10 on C11 axial; C15 on C14 equatorial; C7 on C19 equatorial, 0.80
- 3: C1-O2-C3-Si4 -177°; O2-C3-Si4-C5 -163°; C3-Si4-C7-N8 -34°; C13-C14-C15-C16 45°; Si4 on C7 equatorial; C12 on C11 equatorial; C18 on C19 axial; C10 on C11 axial; C15 on C14 equatorial; C7 on C19 equatorial, 1.12
- 4: C1-O2-C3-Si4 -97°; O2-C3-Si4-C5 57°; C3-Si4-C7-N8 -168°; C13-C14-C15-C16 -57°; Si4 on C7 equatorial; C12 on C11 equatorial; C18 on C19 axial; C10 on C11 axial; C15 on C14 equatorial; C7 on C19 equatorial, 3.57
- 5: C1-O2-C3-Si4 97°; O2-C3-Si4-C5 60°; C3-Si4-C7-N8 -168°; C13-C14-C15-C16 -150°; Si4 on C7 equatorial; C12 on C11 equatorial; C18 on C19 axial; C10 on C11 axial; C15 on C14 equatorial; C7 on C19 equatorial, 3.73

**COC[Si](C)(C)[C@H]1NCC[C@H]2CC[C@@H](C(C)=O)C[C@@H]21**

- 1: C1-O2-C3-Si4 -178°; O2-C3-Si4-C5 77°; C3-Si4-C7-N8 165°; C13-C14-C15-C16 -47°; Si4 on C7 equatorial; C12 on C11 equatorial; C18 on C19 equatorial; C10 on C11 equatorial; C15 on C14 axial; C7 on C19 equatorial, 0.00
- 2: C1-O2-C3-Si4 -177°; O2-C3-Si4-C5 -178°; C3-Si4-C7-N8 62°; C13-C14-C15-C16 174°; Si4 on C7 equatorial; C12 on C11 equatorial; C18 on C19 equatorial; C10 on C11 equatorial; C15 on C14 axial; C7 on C19 equatorial, 0.50
- 3: C1-O2-C3-Si4 177°; O2-C3-Si4-C5 -169°; C3-Si4-C7-N8 145°; C13-C14-C15-C16 -73°; Si4 on C7 equatorial; C12 on C11 equatorial; C18 on C19 equatorial; C10 on C11 equatorial; C15 on C14 axial; C7 on C19 equatorial, 1.92
- 4: C1-O2-C3-Si4 99°; O2-C3-Si4-C5 -39°; C3-Si4-C7-N8 162°; C13-C14-C15-C16 -48°; Si4 on C7 equatorial; C12 on C11 equatorial; C18 on C19 equatorial; C10 on C11 equatorial; C15 on C14 axial; C7 on C19 equatorial, 2.92
- 5: C1-O2-C3-Si4 -176°; O2-C3-Si4-C5 -166°; C3-Si4-C7-N8 162°; C13-C14-C15-C16 -170°, 3.82

**C=CC(=O)C(=O)B(O)O**

- 1: C1-C2-C3-O4 -2°; C2-C3-C5-O6 1°; C3-C5-B7-O8 -1°; C5-B7-O8-H13 0°; C5-B7-O9-H14 0°; hydrogen bond O8-H···O4 1.99 Å, 0.00
- 2: C1-C2-C3-O4 173°; C2-C3-C5-O6 -20°; C3-C5-B7-O8 -176°; C5-B7-O8-H13 -2°; C5-B7-O9-H14 4°; hydrogen bond O9-H···O4 1.97 Å, 1.37
- 3: C1-C2-C3-O4 -1°; C2-C3-C5-O6 2°; C3-C5-B7-O8 -1°; C5-B7-O8-H13 0°; C5-B7-O9-H14 -180°; hydrogen bond O8-H···O4 1.90 Å, 1.37